Electron affinities of radicals (calculated, isolated molecules, 298.15 K, from a machine-learned potential, ±0.5 kcal/mol)

| radical | anion | electron affinity (kcal/mol) |
| --- | --- | --- |
| N[CH]C(=O)C(=O)F | N[CH-]C(=O)C(=O)F | 43.6 |
| [NH]CC(=O)C(=O)F | [NH-]CC(=O)C(=O)F | 50.8 |
| N[CH]C(=O)C(=O)[N+](=O)[O-] | N[CH-]C(=O)C(=O)[N+](=O)[O-] | 54.8 |
| NC(=O)C(=O)C(=O)[CH]O | NC(=O)C(=O)C(=O)[CH-]O | 61.8 |
| NC(=O)C(=O)[CH]C(=O)O | NC(=O)C(=O)[CH-]C(=O)O | 85.3 |
| [NH]C(=O)C(=O)C=O | [NH-]C(=O)C(=O)C=O | 87.1 |
| [NH]C(=O)C(=O)C(=O)CO | [NH-]C(=O)C(=O)C(=O)CO | 94.3 |
| [NH]C(=O)C(=O)C(=O)Br | [NH-]C(=O)C(=O)C(=O)Br | 94.8 |
| NC(=O)C(=O)CC([O])=O | NC(=O)C(=O)CC(=O)[O-] | 97.9 |
| [NH]C(=O)C(=O)CC(=O)O | [NH-]C(=O)C(=O)CC(=O)O | 99.7 |